Calculated geometry (isolated molecules, Å, at the energy minimum):

**C=CCC/C=C\OC, C7H12O**

20
C=CCC/C=C\OC C7H12O
C 0.1060 1.2206 1.6636
H -0.6288 3.6882 2.0360
H 1.1396 0.1163 -1.4446
C 0.8646 -0.8814 -1.0938
O -0.9578 1.8634 1.1060
H 1.4077 -0.3745 1.7103
H 1.5866 -3.2798 -2.2443
H -0.3648 -1.7289 0.4466
H -1.8170 2.6271 2.8319
H 1.7849 -1.3746 -0.7736
H 0.1996 -3.3550 -3.4630
C 0.2422 -1.6595 -2.2090
H -1.0010 -0.2339 -0.2212
C 0.5339 0.0377 1.2231
H -2.2217 3.4240 1.2971
C 0.6975 -2.8262 -2.6631
H -0.6542 -1.2355 -2.6507
C -1.4252 2.9599 1.8692
C -0.0859 -0.7308 0.1003
H 0.5939 1.7428 2.4793

Rotational constants (GHz): 6.779, 0.696, 0.655

**CS(=O)(=O)C[C@@](O)(S)C#N, C4H7NO3S2**

17
CS(=O)(=O)C[C@@](O)(S)C#N C4H7NO3S2
O -0.9308 -1.2606 -2.3257
C -0.1631 1.2768 0.5834
C 0.7551 0.5751 1.5088
O 1.1474 -0.0466 -1.7026
H 1.0745 -2.7728 -1.0154
H -0.4608 2.9550 2.1871
H -1.6316 0.8267 -0.9099
H 1.0410 1.6455 -0.8650
O 0.5353 2.1722 -0.2230
S -0.0303 -0.7862 -1.3230
C -0.9854 0.2675 -0.2325
N 1.4729 -0.0023 2.2089
H -1.5962 -0.3717 0.4038
H -0.4042 -2.7026 -0.0197
C 0.4784 -2.1586 -0.3436
H 1.0776 -1.8177 0.4955
S -1.3800 2.2004 1.5730

Rotational constants (GHz): 1.657, 0.712, 0.632

**N[C@@H](CC=O)CC(F)(F)F, C5H8F3NO**

18
N[C@@H](CC=O)CC(F)(F)F C5H8F3NO
H -0.3693 -2.1748 -0.0119
O -0.9786 -1.8902 2.1923
C 0.4178 0.9666 -0.7465
C -0.0678 -1.1359 2.4390
H 0.4020 0.8474 1.9357
F -1.6368 1.6034 -1.7125
H 0.4429 1.8916 -0.1714
F 0.1689 2.3212 -2.6430
C 0.4972 -0.1380 1.4682
H -1.2341 0.0180 0.2367
F -0.4064 0.2580 -2.8573
N 0.1196 -1.4530 -0.5260
H 0.4036 -1.1424 3.4372
C -0.3668 1.2828 -1.9907
H -0.2346 -1.4750 -1.4722
H 1.5693 -0.3363 1.3738
H 1.4350 0.7195 -1.0494
C -0.1619 -0.1630 0.0980

Rotational constants (GHz): 2.992, 0.626, 0.603

**CN(C)c1ccc2ccccc2n1, C11H12N2**

25
CN(C)c1ccc2ccccc2n1 C11H12N2
H -0.8523 2.9605 -0.0835
C -0.7741 -0.5937 0.8263
H 1.8194 3.2364 -2.3070
N -0.4668 0.6409 0.3405
H 1.6850 -0.3173 -2.0808
N 0.6199 1.9835 -1.1849
C -0.2226 -1.7869 0.3047
H 2.7252 1.9648 -1.4761
C -0.5817 -3.0325 0.8638
H -1.7393 -4.0484 2.3394
C 1.7943 2.1929 -2.0061
C 0.6888 -1.6530 -0.7721
C -1.4652 -3.0944 1.9128
C 0.9903 -0.4197 -1.2631
C 0.1662 3.1265 -0.4149
C 0.3686 0.7312 -0.6756
C -2.0154 -1.9055 2.4370
H 0.7858 3.2965 0.4716
H -0.1491 -3.9356 0.4522
H -2.0911 0.2357 2.3031
C -1.6794 -0.6830 1.9098
H 1.7537 1.5920 -2.9123
H -2.7087 -1.9605 3.2647
H 0.2047 4.0075 -1.0511
H 1.1438 -2.5380 -1.1982

Rotational constants (GHz): 2.098, 0.515, 0.417

**CCCC[C@@H](Br)Cc1ccccc1, C12H17Br**

30
CCCC[C@@H](Br)Cc1ccccc1 C12H17Br
H 4.0922 -0.5471 1.9966
C -0.7914 0.3638 -1.4859
C -2.7341 0.4076 0.1918
C 2.9314 -1.1832 0.3045
C 2.9646 1.0694 1.1443
H 1.7325 2.4782 0.0923
H -0.6687 0.9101 0.5472
H 0.5315 1.9965 -1.9224
H -3.6851 -1.4091 0.7909
C 0.5901 0.9110 -1.8306
H -2.5076 -1.6329 -0.4720
C -1.4042 1.0049 -0.2563
C -1.6619 -1.4989 1.5063
H -0.6422 -1.3066 1.1697
C 1.5945 0.5236 -0.7762
Br -1.9718 0.6275 -3.0343
H -3.4940 0.6181 -0.5621
H 1.6867 -1.5259 -1.4079
H -0.7423 -0.7181 -1.3832
C 2.0390 -0.7967 -0.6884
H -3.0444 0.9222 1.1045
H -1.7353 -2.5604 1.7391
H 0.8963 0.5156 -2.7989
H -1.5248 2.0737 -0.4476
C -2.6936 -1.0947 0.4606
C 2.0680 1.4505 0.1504
H -1.8134 -0.9426 2.4327
H 3.2672 -2.2092 0.3566
H 3.3247 1.8019 1.8528
C 3.3960 -0.2494 1.2255

Rotational constants (GHz): 0.835, 0.338, 0.276

**CS[C@@H]1CCCCN1C(C)=O, C8H15NOS**

26
CS[C@@H]1CCCCN1C(C)=O C8H15NOS
N -0.5381 -0.3219 0.0426
C 0.4425 1.9000 -0.2314
C 0.1965 2.1789 1.2479
C -0.7884 -0.1154 1.4651
H 2.9761 -2.3817 0.1210
H 1.2082 -2.3550 0.0579
H 1.0871 1.9169 1.8231
H -1.6623 -0.7044 1.7215
C 2.1153 -1.8945 -0.3298
H 1.3349 2.4158 -0.5866
C -1.3134 -1.2129 -0.6520
H -1.9056 1.6991 1.2580
H -0.4067 2.2644 -0.8149
H -1.1357 -0.4222 -2.6623
C 0.5775 0.4045 -0.5186
C -1.0534 -1.3714 -2.1347
O -2.2018 -1.8507 -0.1099
H -1.1257 1.5077 2.8245
H -1.8023 -2.0575 -2.5142
H -0.0637 -1.7828 -2.3264
H 0.6012 0.2392 -1.5903
H 0.0211 3.2447 1.3946
C -0.9898 1.3650 1.7521
H 2.1662 -2.0141 -1.4100
S 2.1927 -0.1598 0.1417
H 0.0678 -0.4918 2.0311

Rotational constants (GHz): 1.093, 0.943, 0.650